## Calculated reaction thermochemistry (gas phase, 298.15 K, ±0.6 kcal/mol)

reaction	type	heat of reaction (kcal/mol)	Gibbs energy of reaction (kcal/mol)	log10 K
COC(=O)CN[N+](=O)[O-] + ClCl -> O=C(CN[N+](=O)[O-])OCCl + Cl	chlorination of a saturated carbon	-27.6	-26.7	19.6
COC(=O)CN[N+](=O)[O-] + C -> CCN[N+](=O)[O-] + COC=O	exchange of groups with methane	7.5	5.5	-4.0
COC(=O)CN[N+](=O)[O-] + C -> CN[N+](=O)[O-] + COC(C)=O	exchange of groups with methane	2.4	-0.5	0.3
COC(=O)CN[N+](=O)[O-] + ClCl -> COC(=O)C(Cl)N[N+](=O)[O-] + Cl	chlorination of a saturated carbon	-25.5	-25.0	18.3
COC(=O)CN[N+](=O)[O-] + O -> CO + O=C(O)CN[N+](=O)[O-]	hydrolysis of the C(=O)-O bond	5.5	4.3	-3.1
COC(=O)CS + C -> CCS + COC=O	exchange of groups with methane	7.1	5.2	-3.8
COC(=O)CS + ClCl -> O=C(CS)OCCl + Cl	chlorination of a saturated carbon	-27.9	-27.4	20.1
COC(=O)CS + O -> CO + O=C(O)CS	hydrolysis of the C(=O)-O bond	5.2	3.8	-2.8
COC(=O)CS + ClCl -> COC(=O)C(S)Cl + Cl	chlorination of a saturated carbon	-25.2	-24.5	17.9
COC(=O)CS + C -> COC(C)=O + CS	exchange of groups with methane	0.8	-1.7	1.3